Calculated conformers of NC(=O)[C@]1(F)CCc2ncnnc21 (gas phase, atoms numbered as in the SMILES, hydrogens last, ±0.004 eV)

| conformer | shape | ΔE (eV) |
| --- | --- | --- |
| 1 | H14-N1-C2-O3 177°; N1-C2-C4-F5 -13° | 0.000 |
| 2 | H14-N1-C2-O3 174°; N1-C2-C4-F5 -9° | 0.010 |